**Vibrations (computed, isolated molecules, harmonic)**

NNC(F)(F)c1ccsn1, C4H5F2N3S:

Vibrational wavenumbers, cm⁻¹: 38, 117, 124, 189, 275, 315, 337, 385, 406, 488, 558, 572, 666, 699, 721, 774, 819, 844, 860, 904, 909, 959, 1043, 1082, 1093, 1212, 1270, 1302, 1343, 1388, 1457, 1519, 1555, 1692, 3244, 3261, 3481, 3577, 3589
Zero-point energy: 64.4 kcal/mol
Entropy at 298.15 K (vibrations below 60 cm^-1 counted as 60): 394.7 J/(mol K)
Rotational constants (GHz): 2.644, 0.731, 0.646

Cc1ccc([C@@H](C=O)/C=C/Br)cc1, C11H11BrO:

Vibrational wavenumbers, cm⁻¹: 24, 31, 46, 60, 78, 129, 132, 191, 223, 265, 288, 338, 374, 413, 423, 529, 566, 641, 682, 728, 737, 777, 812, 821, 834, 857, 942, 962, 967, 988, 1006, 1021, 1042, 1066, 1083, 1132, 1204, 1209, 1221, 1243, 1282, 1301, 1319, 1333, 1355, 1414, 1419, 1445, 1497, 1502, 1555, 1623, 1664, 1670, 1778, 2935, 2993, 3041, 3109, 3130, 3167, 3170, 3184, 3187, 3189, 3222
Zero-point energy: 118.0 kcal/mol
Entropy at 298.15 K (vibrations below 60 cm^-1 counted as 60): 497.8 J/(mol K)
Rotational constants (GHz): 0.795, 0.288, 0.234

N#C/C=C\C=N/Br, C4H3BrN2:

Vibrational wavenumbers, cm⁻¹: 42, 109, 163, 245, 328, 376, 494, 568, 612, 715, 780, 926, 931, 996, 1119, 1230, 1332, 1412, 1606, 1656, 2274, 3117, 3205, 3222
Zero-point energy: 39.3 kcal/mol
Entropy at 298.15 K (vibrations below 60 cm^-1 counted as 60): 364.4 J/(mol K)
Rotational constants (GHz): 8.476, 0.627, 0.584